# Bonds broken and formed (computed, isolated molecules, 298.15 K, bond dissociation enthalpies in kJ/mol, ±3 kJ/mol)

CCc1c(C=O)ccc2cccc(NCc3ccccc3)c12 + ClCl → O=Cc1ccc2cccc(NCc3ccccc3)c2c1CCCl + Cl: ΔH -111.1 kJ/mol
  broken: C-H in CCc1c(C=O)ccc2cccc(NCc3ccccc3)c12 416.3, Cl-Cl in ClCl 242.0
  formed: C-Cl in O=Cc1ccc2cccc(NCc3ccccc3)c2c1CCCl 338.3, H-Cl in Cl 431.1